Computed reaction enthalpies from bond strengths (isolated molecules, 298.15 K, bond dissociation enthalpies in kJ/mol, ±2 kJ/mol)

CCC(N)CC#N + BrBr -> NBr + CCC(Br)CC#N: ΔH 45.2 kJ/mol
  broken: N-C in CCC(N)CC#N 367.7, Br-Br in BrBr 192.5
  formed: N-Br in NBr 217.8, C-Br in CCC(Br)CC#N 297.2

CCC(N)CC(C)(C)C + Cl -> CCl + CC(N)CC(C)(C)C: ΔH 30.0 kJ/mol
  broken: C-C in CCC(N)CC(C)(C)C 373.9, Cl-H in Cl 431.1
  formed: C-Cl in CCl 349.7, C-H in CC(N)CC(C)(C)C 425.3

CCC(N)CC(N)=O + Cl -> CC(Cl)C(N)CC(N)=O + [H][H]: ΔH 49.7 kJ/mol
  broken: C-H in CCC(N)CC(N)=O 414.0, Cl-H in Cl 431.1
  formed: C-Cl in CC(Cl)C(N)CC(N)=O 360.0, H-H in [H][H] 435.4

CCCC(N)CBr + BrBr -> NC(Br)CBr + CCCBr: ΔH -39.9 kJ/mol
  broken: C-C in CCCC(N)CBr 322.7, Br-Br in BrBr 192.5
  formed: C-Br in NC(Br)CBr 256.3, C-Br in CCCBr 298.8